Computed positions (Å), relaxed molecules. Atoms in no particular order

13
C4H6BrNO
N 0.476 -2.672 1.748
H 1.711 2.140 0.608
Br 0.163 3.061 -1.116
C -0.336 -1.536 -0.467
H -1.276 -1.997 -0.766
C -0.534 -0.043 -0.290
H -0.012 2.024 1.133
H -0.969 0.384 -1.195
C 0.708 1.836 0.338
H -1.197 0.166 0.554
H 0.394 -1.714 -1.256
C 0.128 -2.176 0.764
O 0.742 0.525 -0.056

Bonds of each atom but hydrogen, with their lengths:
N1: C12 1.156
Br3: C9 1.978
C4: H5 1.089, C6 1.516, H11 1.090, C12 1.463
C6: C4 1.516, H8 1.091, H10 1.093, O13 1.416
C9: H2 1.082, Br3 1.978, H7 1.089, O13 1.369
C12: N1 1.156, C4 1.463
O13: C6 1.416, C9 1.369

Triple bond: N1#C12

SMILES: N#CCCOCBr

Atoms in the order of the SMILES: N1, C12, C4, C6, O13, C9, Br3

---

19
C9H9N
H 2.926 -3.772 1.134
C -0.426 0.101 -1.187
H -2.458 3.493 -1.124
C 2.120 -3.849 0.407
C 0.082 0.625 1.099
H 2.549 -4.155 -0.545
H -1.529 1.582 -2.269
N -1.764 3.451 -0.398
H -0.371 -0.576 -2.027
C 0.168 -0.265 0.025
C 1.423 -2.574 0.272
C 0.847 -1.517 0.161
C -0.571 1.840 0.967
H 0.533 0.357 2.044
C -1.162 2.201 -0.246
H -0.623 2.518 1.809
H -2.102 3.856 0.458
H 1.437 -4.631 0.739
C -1.080 1.315 -1.321

Bonds of each atom but hydrogen, with their lengths:
C2: H9 1.080, C10 1.398, C19 1.385
C4: H1 1.088, H6 1.088, C11 1.459, H18 1.090
C5: C10 1.397, C13 1.386, H14 1.081
N8: H3 1.005, C15 1.396, H17 1.005
C10: C2 1.398, C5 1.397, C12 1.431
C11: C4 1.459, C12 1.209
C12: C10 1.431, C11 1.209
C13: C5 1.386, C15 1.397, H16 1.082
C15: N8 1.396, C13 1.397, C19 1.395
C19: C2 1.385, H7 1.082, C15 1.395

Triple bond: C11#C12
Aromatic bonds: C2:C10, C2:C19, C5:C10, C5:C13, C13:C15, C15:C19

SMILES: CC#Cc1ccc(N)cc1

Atoms in the order of the SMILES: C4, C11, C12, C10, C5, C13, C15, N8, C19, C2

---

23
C8H11N3O
H -2.671 0.237 2.560
C -2.959 -0.051 -0.653
H 0.863 -2.113 0.167
N 1.697 -0.251 -0.047
H 1.994 0.513 -1.947
C 1.950 0.884 -0.924
O 2.124 -1.231 1.972
H 2.935 1.272 -0.669
H -3.722 0.114 -1.403
C -2.372 0.020 1.542
H 0.715 -1.412 -1.454
N 1.001 1.971 -0.879
N -3.305 0.223 0.604
H 0.078 1.667 -1.156
H 0.925 2.343 0.058
C 2.352 -0.380 1.134
H -0.379 -0.591 2.077
H 3.140 0.377 1.261
C -1.702 -0.518 -1.023
C -1.091 -0.440 1.276
C -0.736 -0.713 -0.044
C 0.651 -1.199 -0.386
H -1.485 -0.722 -2.065

Bonds of each atom but hydrogen, with their lengths:
C2: H9 1.083, N13 1.332, C19 1.391
N4: C6 1.456, C16 1.357, C22 1.452
C6: N4 1.456, H5 1.089, H8 1.089, N12 1.444
O7: C16 1.216
C10: H1 1.083, N13 1.338, C20 1.387
N12: C6 1.444, H14 1.010, H15 1.011
N13: C2 1.332, C10 1.338
C16: N4 1.357, O7 1.216, H18 1.100
C19: C2 1.391, C21 1.389, H23 1.084
C20: C10 1.387, H17 1.082, C21 1.394
C21: C19 1.389, C20 1.394, C22 1.509
C22: H3 1.089, N4 1.452, H11 1.091, C21 1.509

Double bond: O7=C16
Aromatic bonds: C2:N13, C2:C19, C10:N13, C10:C20, C19:C21, C20:C21

SMILES: NCN(C=O)Cc1ccncc1

Atoms in the order of the SMILES: N12, C6, N4, C16, O7, C22, C21, C20, C10, N13, C2, C19

---

26
C10H13FOSi
H 2.797 -1.383 -2.736
C 2.079 -0.858 -0.762
H -2.620 -1.878 -0.148
H -2.297 -0.499 -1.213
C 2.293 -0.654 -2.120
H -2.732 1.600 -0.110
H 0.928 1.064 2.518
C 0.996 1.277 -0.588
H 0.487 2.033 -0.003
C -1.968 -1.019 -0.315
H 2.260 -0.983 2.375
C 1.200 1.504 -1.943
H -0.964 -1.407 -0.489
C -1.983 -0.110 0.874
C -1.521 -0.700 2.176
H 2.433 -1.778 -0.314
C 1.424 0.095 0.029
H -1.601 0.047 2.971
Si 1.115 -0.235 1.832
H -2.375 1.792 1.696
C 1.844 0.527 -2.682
C -2.383 1.163 0.816
O -0.186 -1.193 2.110
H -2.146 -1.553 2.444
H 0.874 2.413 -2.428
F 2.046 0.736 -3.992

Bonds of each atom but hydrogen, with their lengths:
C2: C5 1.390, H16 1.083, C17 1.401
C5: H1 1.079, C2 1.390, C21 1.383
C8: H9 1.083, C12 1.389, C17 1.400
C10: H3 1.091, H4 1.089, H13 1.090, C14 1.497
C12: C8 1.389, C21 1.384, H25 1.081
C14: C10 1.497, C15 1.502, C22 1.336
C15: C14 1.502, H18 1.094, O23 1.425, H24 1.091
C17: C2 1.401, C8 1.400, Si19 1.859
Si19: H7 1.481, H11 1.472, C17 1.859, O23 1.639
C21: C5 1.383, C12 1.384, F26 1.342
C22: H6 1.082, C14 1.336, H20 1.082
O23: C15 1.425, Si19 1.639
F26: C21 1.342

Double bond: C14=C22
Aromatic bonds: C2:C5, C2:C17, C5:C21, C8:C12, C8:C17, C12:C21

SMILES: C=C(C)CO[SiH2]c1ccc(F)cc1

Atoms in the order of the SMILES: C22, C14, C10, C15, O23, Si19, C17, C8, C12, C21, F26, C5, C2

---

25
C9H14O2
H 1.953 -0.513 -1.955
H -2.928 -0.861 2.613
C 0.619 -2.227 -0.268
C -0.487 -0.010 -0.750
H 1.467 -2.779 0.183
C 2.035 -0.315 -0.883
H -3.853 0.358 1.756
O -0.283 -2.833 -0.796
H -2.885 0.822 3.182
H -0.263 1.054 -0.804
H -1.984 -1.275 0.185
C 2.370 1.125 -0.657
H 2.811 3.041 -1.414
C 0.728 -0.727 -0.182
H 2.849 -0.939 -0.500
H -0.655 -0.365 -1.769
C 2.568 2.011 -1.632
H -2.617 0.204 -0.471
H 2.492 1.725 -2.673
H 0.842 -0.483 0.880
O -0.806 1.131 1.793
H 2.440 1.445 0.377
C -1.732 0.440 1.423
C -2.927 0.185 2.304
C -1.756 -0.214 0.060

Bonds of each atom but hydrogen, with their lengths:
C3: H5 1.108, O8 1.208, C14 1.506
C4: H10 1.089, C14 1.521, H16 1.092, C25 1.519
C6: H1 1.093, C12 1.496, C14 1.539, H15 1.095
O8: C3 1.208
C12: C6 1.496, C17 1.332, H22 1.085
C14: C3 1.506, C4 1.521, C6 1.539, H20 1.096
C17: C12 1.332, H13 1.080, H19 1.082
O21: C23 1.213
C23: O21 1.213, C24 1.506, C25 1.512
C24: H2 1.091, H7 1.090, H9 1.086, C23 1.506
C25: C4 1.519, H11 1.092, H18 1.095, C23 1.512

Double bonds: C3=O8, C12=C17, O21=C23

C14 [C@H]: H20, C3, C4 anticlockwise seen from C6

SMILES: C=CC[C@H](C=O)CCC(C)=O

Atoms in the order of the SMILES: C17, C12, C6, C14, C3, O8, C4, C25, C23, C24, O21

---

31
C13H13F3N2
H 0.982 1.643 -0.021
F -0.668 -1.555 5.461
F 1.413 -1.744 4.958
C 0.017 -0.695 3.383
H 0.107 -2.231 0.372
C -0.920 0.717 1.681
N 0.586 1.816 -0.937
C -0.350 0.889 -2.951
H 1.635 0.701 -3.932
C -1.027 -0.009 -0.725
H 0.441 1.738 -4.841
C 0.346 -0.951 4.822
C -0.681 -0.262 0.715
N 2.081 -1.211 -1.668
H 1.305 2.241 -1.509
H -1.838 0.717 -0.790
C 0.137 0.574 -1.551
C -0.401 -0.157 -4.022
H -0.763 1.269 3.750
H 0.721 -2.613 2.729
C -0.575 0.506 3.010
C -0.089 -1.463 1.109
H -0.014 -1.139 -3.788
C 1.224 -0.435 -1.619
F 0.601 0.180 5.487
H -1.355 -0.931 -1.206
H -1.149 1.617 -2.935
C 0.259 -1.682 2.434
H -1.378 1.652 1.387
C 0.602 0.961 -4.110
H -1.245 -0.144 -4.693

Bonds of each atom but hydrogen, with their lengths:
F2: C12 1.342
F3: C12 1.336
C4: C12 1.498, C21 1.390, C28 1.390
C6: C13 1.396, C21 1.389, H29 1.082
N7: H1 1.013, H15 1.012, C17 1.456
C8: C17 1.515, C18 1.498, H27 1.081, C30 1.502
C10: C13 1.502, H16 1.090, C17 1.542, H26 1.090
C12: F2 1.342, F3 1.336, C4 1.498, F25 1.337
C13: C6 1.396, C10 1.502, C22 1.396
N14: C24 1.157
C17: N7 1.456, C8 1.515, C10 1.542, C24 1.485
C18: C8 1.498, H23 1.081, C30 1.505, H31 1.078
C21: C4 1.390, C6 1.389, H19 1.079
C22: H5 1.082, C13 1.396, C28 1.387
C24: N14 1.157, C17 1.485
F25: C12 1.337
C28: C4 1.390, H20 1.080, C22 1.387
C30: C8 1.502, H9 1.080, H11 1.079, C18 1.505

Triple bond: N14#C24
Aromatic bonds: C4:C21, C4:C28, C6:C13, C6:C21, C13:C22, C22:C28

SMILES: N#C[C@](N)(Cc1ccc(C(F)(F)F)cc1)C1CC1

Atoms in the order of the SMILES: N14, C24, C17, N7, C10, C13, C22, C28, C4, C12, F25, F3, F2, C21, C6, C8, C18, C30